# Effects of one substituent (calculated, gas phase, 298.15 K, machine-learned potential, ±2 kJ/mol)

## Bond dissociation enthalpy

substituent,molecule,product,bond dissociation enthalpy (kJ/mol)
4-chlorophenyl,COC(=O)C(N)Cc1ccc(Cl)cc1,COC(=O)C(N)[CH]c1ccc(Cl)cc1 + [H],381.3
amino,COC(=O)C(N)CN,COC(=O)C(N)[CH]N + [H],381.7
ethynyl,C#CCC(N)C(=O)OC,C#C[CH]C(N)C(=O)OC + [H],383.2
fluoromethyl,COC(=O)C(N)CCF,COC(=O)C(N)[CH]CF + [H],426.6
H,COC(=O)C(C)N,[CH2]C(N)C(=O)OC + [H],428.3
difluoromethyl,COC(=O)C(N)CC(F)F,COC(=O)C(N)[CH]C(F)F + [H],431.6

substituent,molecule,product,bond dissociation enthalpy (kJ/mol)
methyl,Cc1ccc2ccc(C(C)(C)C)cc2n1,Cc1c[c]c2ccc(C(C)(C)C)cc2n1 + [H],466.1
tert-butyl,CC(C)(C)c1ccc2ccc(C(C)(C)C)nc2c1,CC(C)(C)c1ccc2[c]cc(C(C)(C)C)nc2c1 + [H],468.4
isopropyl,CC(C)c1ccc2ccc(C(C)(C)C)cc2n1,CC(C)c1c[c]c2ccc(C(C)(C)C)cc2n1 + [H],468.8
ethyl,CCc1ccc2ccc(C(C)(C)C)cc2n1,CCc1c[c]c2ccc(C(C)(C)C)cc2n1 + [H],469.1
aminomethyl,CC(C)(C)c1ccc2ccc(CN)nc2c1,CC(C)(C)c1ccc2[c]cc(CN)nc2c1 + [H],469.1
dimethylamino,CN(C)c1ccc2ccc(C(C)(C)C)cc2n1,CN(C)c1c[c]c2ccc(C(C)(C)C)cc2n1 + [H],469.2
cyclopropyl,CC(C)(C)c1ccc2ccc(C3CC3)nc2c1,CC(C)(C)c1ccc2[c]cc(C3CC3)nc2c1 + [H],469.4
H,CC(C)(C)c1ccc2cccnc2c1,CC(C)(C)c1ccc2[c]ccnc2c1 + [H],469.9
vinyl,C=Cc1ccc2ccc(C(C)(C)C)cc2n1,C=Cc1c[c]c2ccc(C(C)(C)C)cc2n1 + [H],469.9
acetyl,CC(=O)c1ccc2ccc(C(C)(C)C)cc2n1,CC(=O)c1c[c]c2ccc(C(C)(C)C)cc2n1 + [H],470.0
methylthio,CSc1ccc2ccc(C(C)(C)C)cc2n1,CSc1c[c]c2ccc(C(C)(C)C)cc2n1 + [H],470.3
amino,CC(C)(C)c1ccc2ccc(N)nc2c1,CC(C)(C)c1ccc2[c]cc(N)nc2c1 + [H],470.5
formyl,CC(C)(C)c1ccc2ccc(C=O)nc2c1,CC(C)(C)c1ccc2[c]cc(C=O)nc2c1 + [H],470.8
mercapto,CC(C)(C)c1ccc2ccc(S)nc2c1,CC(C)(C)c1ccc2[c]cc(S)nc2c1 + [H],470.9
carbamoyl,CC(C)(C)c1ccc2ccc(C(N)=O)nc2c1,CC(C)(C)c1ccc2[c]cc(C(N)=O)nc2c1 + [H],470.9
hydroxymethyl,CC(C)(C)c1ccc2ccc(CO)nc2c1,CC(C)(C)c1ccc2[c]cc(CO)nc2c1 + [H],471.0
methoxycarbonyl,COC(=O)c1ccc2ccc(C(C)(C)C)cc2n1,COC(=O)c1c[c]c2ccc(C(C)(C)C)cc2n1 + [H],471.1
ethynyl,C#Cc1ccc2ccc(C(C)(C)C)cc2n1,C#Cc1c[c]c2ccc(C(C)(C)C)cc2n1 + [H],471.1
bromo,CC(C)(C)c1ccc2ccc(Br)nc2c1,CC(C)(C)c1ccc2[c]cc(Br)nc2c1 + [H],471.4
acetamido,CC(=O)Nc1ccc2ccc(C(C)(C)C)cc2n1,CC(=O)Nc1c[c]c2ccc(C(C)(C)C)cc2n1 + [H],471.6
methylsulfonyl,CC(C)(C)c1ccc2ccc(S(C)(=O)=O)nc2c1,CC(C)(C)c1ccc2[c]cc(S(C)(=O)=O)nc2c1 + [H],471.7
methoxy,COc1ccc2ccc(C(C)(C)C)cc2n1,COc1c[c]c2ccc(C(C)(C)C)cc2n1 + [H],471.7
chloro,CC(C)(C)c1ccc2ccc(Cl)nc2c1,CC(C)(C)c1ccc2[c]cc(Cl)nc2c1 + [H],472.1
carboxy,CC(C)(C)c1ccc2ccc(C(=O)O)nc2c1,CC(C)(C)c1ccc2[c]cc(C(=O)O)nc2c1 + [H],472.5
hydroxy,CC(C)(C)c1ccc2ccc(O)nc2c1,CC(C)(C)c1ccc2[c]cc(O)nc2c1 + [H],472.5
trifluoromethyl,CC(C)(C)c1ccc2ccc(C(F)(F)F)nc2c1,CC(C)(C)c1ccc2[c]cc(C(F)(F)F)nc2c1 + [H],472.7
acetoxy,CC(=O)Oc1ccc2ccc(C(C)(C)C)cc2n1,CC(=O)Oc1c[c]c2ccc(C(C)(C)C)cc2n1 + [H],473.0
cyano,CC(C)(C)c1ccc2ccc(C#N)nc2c1,CC(C)(C)c1ccc2[c]cc(C#N)nc2c1 + [H],473.2
fluoro,CC(C)(C)c1ccc2ccc(F)nc2c1,CC(C)(C)c1ccc2[c]cc(F)nc2c1 + [H],473.7
nitro,CC(C)(C)c1ccc2ccc([N+](=O)[O-])nc2c1,CC(C)(C)c1ccc2[c]cc([N+](=O)[O-])nc2c1 + [H],474.0

## Proton affinity

substituent,molecule,product,proton affinity (kJ/mol)
nitro,O=[N+]([O-])c1nc(C2CC2)c[nH]1,O=[N+]([O-])c1[nH]cc(C2CC2)[nH+]1,898.1
cyano,N#Cc1nc(C2CC2)c[nH]1,N#Cc1[nH]cc(C2CC2)[nH+]1,906.6
formyl,O=Cc1nc(C2CC2)c[nH]1,O=Cc1[nH]cc(C2CC2)[nH+]1,919.1
methylsulfonyl,CS(=O)(=O)c1nc(C2CC2)c[nH]1,CS(=O)(=O)c1[nH]cc(C2CC2)[nH+]1,920.3
trifluoromethyl,FC(F)(F)c1nc(C2CC2)c[nH]1,FC(F)(F)c1[nH]cc(C2CC2)[nH+]1,922.2
fluoro,Fc1nc(C2CC2)c[nH]1,Fc1[nH]cc(C2CC2)[nH+]1,926.4
carbamoyl,NC(=O)c1nc(C2CC2)c[nH]1,NC(=O)c1[nH]cc(C2CC2)[nH+]1,927.6
carboxy,O=C(O)c1nc(C2CC2)c[nH]1,O=C(O)c1[nH]cc(C2CC2)[nH+]1,930.8
acetyl,CC(=O)c1nc(C2CC2)c[nH]1,CC(=O)c1[nH]cc(C2CC2)[nH+]1,940.4
chloro,Clc1nc(C2CC2)c[nH]1,Clc1[nH]cc(C2CC2)[nH+]1,947.3
hydroxy,Oc1nc(C2CC2)c[nH]1,Oc1[nH]cc(C2CC2)[nH+]1,947.8
bromo,Brc1nc(C2CC2)c[nH]1,Brc1[nH]cc(C2CC2)[nH+]1,952.2
methoxy,COc1nc(C2CC2)c[nH]1,COc1[nH]cc(C2CC2)[nH+]1,960.9
methoxycarbonyl,COC(=O)c1nc(C2CC2)c[nH]1,COC(=O)c1[nH]cc(C2CC2)[nH+]1,961.0
acetamido,CC(=O)Nc1nc(C2CC2)c[nH]1,CC(=O)Nc1[nH]cc(C2CC2)[nH+]1,963.5
mercapto,Sc1nc(C2CC2)c[nH]1,Sc1[nH]cc(C2CC2)[nH+]1,964.1
acetoxy,CC(=O)Oc1nc(C2CC2)c[nH]1,CC(=O)Oc1[nH]cc(C2CC2)[nH+]1,965.0
ethynyl,C#Cc1nc(C2CC2)c[nH]1,C#Cc1[nH]cc(C2CC2)[nH+]1,966.8
H,c1nc(C2CC2)c[nH]1,c1[nH]cc(C2CC2)[nH+]1,967.0
methylthio,CSc1nc(C2CC2)c[nH]1,CSc1[nH]cc(C2CC2)[nH+]1,968.1
vinyl,C=Cc1nc(C2CC2)c[nH]1,C=Cc1[nH]cc(C2CC2)[nH+]1,971.1
hydroxymethyl,OCc1nc(C2CC2)c[nH]1,OCc1[nH]cc(C2CC2)[nH+]1,975.4
phenyl,c1ccc(-c2nc(C3CC3)c[nH]2)cc1,c1ccc(-c2[nH]cc(C3CC3)[nH+]2)cc1,983.7
cyclopropyl,c1[nH]c(C2CC2)nc1C1CC1,c1[nH]c(C2CC2)[nH+]c1C1CC1,984.2
amino,Nc1nc(C2CC2)c[nH]1,Nc1[nH]cc(C2CC2)[nH+]1,986.7
ethyl,CCc1nc(C2CC2)c[nH]1,CCc1[nH]cc(C2CC2)[nH+]1,987.1
isopropyl,CC(C)c1nc(C2CC2)c[nH]1,CC(C)c1[nH]cc(C2CC2)[nH+]1,987.7
methyl,Cc1nc(C2CC2)c[nH]1,Cc1[nH]cc(C2CC2)[nH+]1,988.5
aminomethyl,NCc1nc(C2CC2)c[nH]1,NCc1[nH]cc(C2CC2)[nH+]1,989.3
benzyl,c1ccc(Cc2nc(C3CC3)c[nH]2)cc1,c1ccc(Cc2[nH]cc(C3CC3)[nH+]2)cc1,993.0
tert-butyl,CC(C)(C)c1nc(C2CC2)c[nH]1,CC(C)(C)c1[nH]cc(C2CC2)[nH+]1,993.5
dimethylamino,CN(C)c1nc(C2CC2)c[nH]1,CN(C)c1[nH]cc(C2CC2)[nH+]1,1002.7